Conformers (computed, isolated molecules, atoms numbered as in the SMILES, hydrogens last, ±0.4 kJ/mol):

C=CC[C@@H]1NC(=O)[C@H]1C=O:

| conformer | shape | relative energy (kJ/mol) |
| --- | --- | --- |
| 1 | C1-C2-C3-C4 112°; C2-C3-C4-N5 -68°; C6-C8-C9-O10 106° | 0.00 |
| 2 | C1-C2-C3-C4 4°; C2-C3-C4-N5 174°; C6-C8-C9-O10 108° | 1.00 |
| 3 | C1-C2-C3-C4 119°; C2-C3-C4-N5 53°; C6-C8-C9-O10 106° | 2.92 |
| 4 | C1-C2-C3-C4 118°; C2-C3-C4-N5 172°; C6-C8-C9-O10 102° | 4.38 |

C[Si](C)(CCC(N)=O)c1cnncc1[N+](=O)[O-]:

| conformer | shape | relative energy (kJ/mol) |
| --- | --- | --- |
| 1 | C1-Si2-C4-C5 -106°; Si2-C4-C5-C6 58°; C4-C5-C6-N7 162°; C5-C6-N7-H28 2°; C1-Si2-C9-C10 11° | 0.00 |
| 2 | C1-Si2-C4-C5 -173°; Si2-C4-C5-C6 -71°; C4-C5-C6-N7 152°; C5-C6-N7-H28 173°; C1-Si2-C9-C10 112° | 3.74 |
| 3 | C1-Si2-C4-C5 -178°; Si2-C4-C5-C6 -73°; C4-C5-C6-N7 172°; C5-C6-N7-H28 -171°; C1-Si2-C9-C10 0° | 4.62 |
| 4 | C1-Si2-C4-C5 26°; Si2-C4-C5-C6 62°; C4-C5-C6-N7 156°; C5-C6-N7-H28 -5°; C1-Si2-C9-C10 -7° | 4.96 |

Nc1nn(C#Cc2cncnc2CCO)nc1/C=N/O:

| conformer | shape | relative energy (kJ/mol) |
| --- | --- | --- |
| 1 | H21-N1-C2-N3 -163°; N11-C12-C13-C14 11°; C12-C13-C14-O15 -66°; C13-C14-O15-H29 66°; N16-C17-C18-N19 177°; hydrogen bond O15-H···N11 2.13 Å | 0.00 |
| 2 | H21-N1-C2-N3 21°; N11-C12-C13-C14 105°; C12-C13-C14-O15 158°; C13-C14-O15-H29 -78°; N16-C17-C18-N19 -177°; hydrogen bond N1-H···N19 2.29 Å; hydrogen bond O15-H···N3 2.14 Å | 2.80 |
| 3 | H21-N1-C2-N3 -23°; N11-C12-C13-C14 13°; C12-C13-C14-O15 -67°; C13-C14-O15-H29 65°; N16-C17-C18-N19 177°; hydrogen bond O15-H···N11 2.12 Å | 2.98 |
| 4 | H21-N1-C2-N3 -24°; N11-C12-C13-C14 -89°; C12-C13-C14-O15 -62°; C13-C14-O15-H29 -67°; N16-C17-C18-N19 177°; hydrogen bond N1-H···N19 2.30 Å; hydrogen bond O15-H···N3 2.27 Å | 3.16 |
| 5 | H21-N1-C2-N3 -163°; N11-C12-C13-C14 105°; C12-C13-C14-O15 158°; C13-C14-O15-H29 -78°; N16-C17-C18-N19 177°; hydrogen bond O15-H···N16 2.20 Å | 5.25 |

Nc1nn(C#Cc2cncnc2CCO)nc1/C=N\O:

| conformer | shape | relative energy (kJ/mol) |
| --- | --- | --- |
| 1 | H21-N1-C2-N3 -18°; N11-C12-C13-C14 13°; C12-C13-C14-O15 -67°; C13-C14-O15-H29 65°; N16-C17-C18-N19 153°; hydrogen bond N1-H···O20 2.00 Å; hydrogen bond O15-H···N11 2.12 Å | 0.00 |
| 2 | H21-N1-C2-N3 -152°; N11-C12-C13-C14 -12°; C12-C13-C14-O15 67°; C13-C14-O15-H29 -65°; N16-C17-C18-N19 153°; hydrogen bond N1-H···O20 2.00 Å; hydrogen bond O15-H···N11 2.12 Å | 0.08 |
| 3 | H21-N1-C2-N3 18°; N11-C12-C13-C14 15°; C12-C13-C14-O15 -67°; C13-C14-O15-H29 65°; N16-C17-C18-N19 -153°; hydrogen bond N1-H···O20 2.00 Å; hydrogen bond O15-H···N11 2.11 Å | 2.92 |
| 4 | H21-N1-C2-N3 -153°; N11-C12-C13-C14 105°; C12-C13-C14-O15 158°; C13-C14-O15-H29 -80°; N16-C17-C18-N19 153°; hydrogen bond N1-H···O20 1.99 Å; hydrogen bond O15-H···N3 2.14 Å | 3.17 |

CN(C)CC(C)(C)c1ccnnn1:

| conformer | shape | relative energy (kJ/mol) |
| --- | --- | --- |
| 1 | C1-N2-C4-C5 114°; N2-C4-C5-C6 62°; C4-C5-C8-C9 110° | 0.00 |
| 2 | C1-N2-C4-C5 -164°; N2-C4-C5-C6 48°; C4-C5-C8-C9 132° | 2.61 |
| 3 | C1-N2-C4-C5 113°; N2-C4-C5-C6 -59°; C4-C5-C8-C9 120° | 5.19 |
| 4 | C1-N2-C4-C5 169°; N2-C4-C5-C6 -164°; C4-C5-C8-C9 54° | 6.97 |

CC(C)(C)/C=C/C=C/C=C/C=O:

| conformer | shape | relative energy (kJ/mol) |
| --- | --- | --- |
| 1 | C1-C2-C5-C6 0°; C5-C6-C7-C8 -180°; C7-C8-C9-C10 180°; C9-C10-C11-O12 180° | 0.00 |
| 2 | C1-C2-C5-C6 -1°; C5-C6-C7-C8 -180°; C7-C8-C9-C10 -180°; C9-C10-C11-O12 0° | 7.62 |
| 3 | C1-C2-C5-C6 0°; C5-C6-C7-C8 -28°; C7-C8-C9-C10 -179°; C9-C10-C11-O12 180° | 13.31 |
| 4 | C1-C2-C5-C6 0°; C5-C6-C7-C8 28°; C7-C8-C9-C10 180°; C9-C10-C11-O12 -1° | 21.07 |
| 5 | C1-C2-C5-C6 -121°; C5-C6-C7-C8 31°; C7-C8-C9-C10 20°; C9-C10-C11-O12 179° | 26.31 |